Reaction enthalpies from bond strengths (calculated, gas phase, 298.15 K, bond dissociation enthalpies in kcal/mol, ±0.5 kcal/mol):

CCCC(O)CC1CC1 + BrBr -> CCBr + OC(CBr)CC1CC1; broken C-C in CCCC(O)CC1CC1 89.7, Br-Br in BrBr 46.0; formed C-Br in CCBr 70.9, C-Br in OC(CBr)CC1CC1 72.9; ΔH 135.7 - 143.8 = -8.1 kcal/mol